# Computed isomers (isolated molecules, 298.15 K)

## C3H4BrF (±0.007 eV)

isomer: enthalpy above the lowest of these (eV)
F[C@H]1C[C@@H]1Br: 0.000
F[C@H]1C[C@H]1Br: 0.086

## C17H24N2OS (±0.013 eV)

CN(CN[C@]12CCCC[C@@H]1SCC2)C(=O)c1ccccc1: 0.000
CN(CN[C@]12CCCC[C@H]1SCC2)C(=O)c1ccccc1: 0.035

## C8H14ClNO3S (±0.01 eV)

CO[C@H](C[C@H]1CN[C@H](Cl)S1)[C@@H](O)C=O: 0.000
CO[C@H](C[C@H]1CN[C@@H](Cl)S1)[C@H](O)C=O: 0.001
CO[C@H](C[C@@H]1CN[C@H](Cl)S1)[C@H](O)C=O: 0.011
CO[C@H](C[C@H]1CN[C@@H](Cl)S1)[C@@H](O)C=O: 0.027

## C6H9Br (±0.007 eV)

C=CC[C@H]1C[C@@H]1Br: 0.000
C=CC[C@H]1C[C@H]1Br: 0.023